**Conformers, calculated (isolated molecules, atoms numbered as in the SMILES, hydrogens last, ±0.4 kJ/mol)**

Cc1cccc(C#C[C@@H]2CCC[C@H]([N+](=O)[O-])C2)c1:

conformer: shape, ΔE (kJ/mol)
1: C12-C13-N14-O15 3°; C8 on C9 axial; N14 on C13 axial, 0.0
2: C12-C13-N14-O15 119°; C8 on C9 equatorial; N14 on C13 equatorial, 0.3
3: C12-C13-N14-O15 119°; C8 on C9 equatorial; N14 on C13 equatorial, 0.4
4: C12-C13-N14-O15 127°, 25.0

COCc1cccc(-c2ccc(F)cc2)c1:

1: C1-O2-C3-C4 -69°; O2-C3-C4-C5 136°; C7-C8-C9-C10 -142°, 0.0
2: C1-O2-C3-C4 68°; O2-C3-C4-C5 46°; C7-C8-C9-C10 141°, 0.3
3: C1-O2-C3-C4 68°; O2-C3-C4-C5 49°; C7-C8-C9-C10 -140°, 0.5
4: C1-O2-C3-C4 176°; O2-C3-C4-C5 149°; C7-C8-C9-C10 -142°, 1.8
5: C1-O2-C3-C4 177°; O2-C3-C4-C5 147°; C7-C8-C9-C10 -39°, 2.7

COC[C@@H]1C[N@]1CC#N:

1: C1-O2-C3-C4 176°; O2-C3-C4-C5 15°; C5-N6-C7-C8 -144°, 0.0
2: C1-O2-C3-C4 179°; O2-C3-C4-C5 136°; C5-N6-C7-C8 -17°, 0.4
3: C1-O2-C3-C4 175°; O2-C3-C4-C5 142°; C5-N6-C7-C8 88°, 3.9
4: C1-O2-C3-C4 -85°; O2-C3-C4-C5 2°; C5-N6-C7-C8 -154°, 4.7
5: C1-O2-C3-C4 179°; O2-C3-C4-C5 8°; C5-N6-C7-C8 86°, 4.7

CN(C)c1c[nH]c(CO)n1:

1: C1-N2-C4-C5 11°; N6-C7-C8-O9 -30°; C7-C8-O9-H21 -71°, 0.0
2: C1-N2-C4-C5 -9°; N6-C7-C8-O9 179°; C7-C8-O9-H21 3°; hydrogen bond O9-H···N10 2.06 Å, 0.4
3: C1-N2-C4-C5 143°; N6-C7-C8-O9 7°; C7-C8-O9-H21 -175°, 1.0
4: C1-N2-C4-C5 -143°; N6-C7-C8-O9 -66°; C7-C8-O9-H21 -59°, 1.3

O=C(NCNC1CNCNC1)C1NCCCCCN1:

1: O1-C2-N3-C4 -4°; C2-N3-C4-N5 -73°; N3-C4-N5-C6 176°; C4-N5-C6-C7 -166°; O1-C2-C12-N13 -168°; N5 on C6 equatorial; hydrogen bond N19-H···O1 2.20 Å, 0.0
2: O1-C2-N3-C4 8°; C2-N3-C4-N5 96°; N3-C4-N5-C6 -57°; C4-N5-C6-C7 167°; O1-C2-C12-N13 -163°; N5 on C6 equatorial; hydrogen bond N3-H···N13 2.16 Å, 5.0
3: O1-C2-N3-C4 0°; C2-N3-C4-N5 66°; N3-C4-N5-C6 68°; C4-N5-C6-C7 -75°; O1-C2-C12-N13 73°; N5 on C6 equatorial, 8.5
4: O1-C2-N3-C4 -9°; C2-N3-C4-N5 -72°; N3-C4-N5-C6 -171°; C4-N5-C6-C7 -64°; O1-C2-C12-N13 67°; N5 on C6 equatorial, 9.8
5: O1-C2-N3-C4 2°; C2-N3-C4-N5 126°; N3-C4-N5-C6 -96°; C4-N5-C6-C7 58°; O1-C2-C12-N13 75°; N5 on C6 equatorial, 18.1

O=Cc1cc(CCO)no1:

1: O1-C2-C3-C4 -1°; C4-C5-C6-C7 63°; C5-C6-C7-O8 -66°; C6-C7-O8-H17 176°, 0.0
2: O1-C2-C3-C4 -179°; C4-C5-C6-C7 -174°; C5-C6-C7-O8 -65°; C6-C7-O8-H17 69°; hydrogen bond O8-H···N9 2.19 Å, 1.5
3: O1-C2-C3-C4 -1°; C4-C5-C6-C7 78°; C5-C6-C7-O8 -62°; C6-C7-O8-H17 79°, 2.4
4: O1-C2-C3-C4 0°; C4-C5-C6-C7 71°; C5-C6-C7-O8 -178°; C6-C7-O8-H17 -177°, 4.7
5: O1-C2-C3-C4 -1°; C4-C5-C6-C7 70°; C5-C6-C7-O8 178°; C6-C7-O8-H17 68°, 6.6